Conformers, computed (gas phase, atoms numbered as in the SMILES, hydrogens last, ±0.1 kcal/mol):

C#Cc1ccc(C(=O)OC)nn1

conformer: shape, relative energy (kcal/mol)
1: C5-C6-C7-O8 0°; C6-C7-O9-C10 -180°, 0.00
2: C5-C6-C7-O8 -179°; C6-C7-O9-C10 -180°, 1.78
3: C5-C6-C7-O8 29°; C6-C7-O9-C10 15°, 7.11

C#Cc1ccc(C=O)nn1

1: C5-C6-C7-O8 0°, 0.00
2: C5-C6-C7-O8 -180°, 5.66

C#Cc1ccc(S(C)(=O)=O)nn1

1: C5-C6-S7-C8 168°, 0.00
2: C5-C6-S7-C8 0°, 6.83

C#Cc1ccc(S)nn1

1: C5-C6-S7-H13 180°, 0.00
2: C5-C6-S7-H13 0°, 1.57